## Calculated geometry and vibrations of CN[C@@H](c1nnno1)c1cc(F)nc(N(O)CN)c1NNC(C)=O, C11H16FN9O3 (isolated molecules, Å, at the energy minimum)

Vibrational wavenumbers, cm⁻¹: 30, 32, 42, 52, 73, 77, 90, 98, 107, 112, 136, 153, 168, 173, 191, 209, 216, 242, 245, 252, 259, 289, 316, 327, 356, 374, 398, 410, 442, 467, 488, 512, 559, 581, 615, 629, 636, 652, 679, 685, 696, 719, 752, 775, 784, 798, 823, 847, 865, 879, 885, 908, 962, 992, 1010, 1016, 1025, 1038, 1040, 1062, 1070, 1088, 1105, 1148, 1156, 1166, 1168, 1193, 1226, 1240, 1261, 1289, 1304, 1317, 1341, 1350, 1378, 1406, 1413, 1434, 1448, 1451, 1464, 1468, 1479, 1494, 1500, 1501, 1503, 1507, 1510, 1525, 1558, 1562, 1624, 1646, 1655, 1715, 2979, 2991, 3060, 3070, 3080, 3136, 3144, 3148, 3151, 3220, 3496, 3504, 3523, 3532, 3610, 3630
Zero-point energy: 809 kJ/mol
Entropy at 298.15 K (vibrations below 60 cm^-1 counted as 60): 668.6 J/(mol K)
Rotational constants (GHz): 0.313, 0.190, 0.146

40
CN[C@@H](c1nnno1)c1cc(F)nc(N(O)CN)c1NNC(C)=O
C -3.189 -0.070 3.078
N -2.354 -0.455 1.950
C -2.523 0.399 0.799
C -2.247 1.861 1.063
N -3.088 2.837 0.912
N -2.381 3.957 1.300
N -1.223 3.688 1.660
O -1.069 2.261 1.521
C -1.742 -0.065 -0.418
C -2.397 -0.024 -1.647
C -1.668 -0.406 -2.755
F -2.246 -0.338 -3.953
N -0.444 -0.865 -2.745
C 0.182 -0.931 -1.568
N 1.495 -1.387 -1.580
O 1.691 -2.386 -0.586
C 2.007 -1.902 -2.843
N 3.432 -2.109 -2.700
C -0.414 -0.484 -0.368
N 0.310 -0.371 0.871
N 1.290 0.648 0.802
C 2.598 0.369 0.991
C 3.502 1.563 1.094
O 3.026 -0.780 1.068
H -4.238 -0.134 2.790
H -3.020 -0.770 3.892
H -3.002 0.945 3.452
H -1.373 -0.484 2.195
H -3.579 0.383 0.525
H -3.421 0.301 -1.744
H 2.365 -1.978 -0.007
H 1.445 -2.804 -3.112
H 1.824 -1.145 -3.598
H 3.850 -2.232 -3.611
H 3.608 -2.951 -2.170
H 0.821 -1.227 1.060
H 0.940 1.562 1.032
H 2.966 2.507 1.040
H 4.220 1.508 0.279
H 4.050 1.505 2.031